Effects of one substituent, computed (gas phase, 298.15 K, from a machine-learned potential, ±2 kJ/mol):

**Addition of methanol to the carbonyl group with CO**

substituent,molecule,product,reaction enthalpy (kJ/mol)
H,COC(=O)CCC=O,COC(=O)CCC(O)OC,-54.9
oxiranyl,COC(=O)CCC(=O)C1CO1,COC(=O)CCC(O)(OC)C1CO1,-39.3
methyl,COC(=O)CCC(C)=O,COC(=O)CCC(C)(O)OC,-39.2
trimethylsilyl,COC(=O)CCC(=O)[Si](C)(C)C,COC(=O)CCC(O)(OC)[Si](C)(C)C,-25.9
isopropenyl,C=C(C)C(=O)CCC(=O)OC,C=C(C)C(O)(CCC(=O)OC)OC,-25.1

**Bond dissociation enthalpy**

substituent,molecule,product,bond dissociation enthalpy (kJ/mol)
cyano,CC(C)COC(=O)C(N)C#N,CC(C)COC(=O)[C](N)C#N + [H],308.7
tert-butyl,CC(C)COC(=O)C(N)C(C)(C)C,CC(C)COC(=O)[C](N)C(C)(C)C + [H],340.7
methoxy,COC(N)C(=O)OCC(C)C,CO[C](N)C(=O)OCC(C)C + [H],345.6
chloro,CC(C)COC(=O)C(N)Cl,CC(C)COC(=O)[C](N)Cl + [H],354.8
bromo,CC(C)COC(=O)C(N)Br,CC(C)COC(=O)[C](N)Br + [H],370.4

substituent,molecule,product,bond dissociation enthalpy (kJ/mol)
methoxy,COCOC(=O)C(N)S,COC[O] + NC(S)[C]=O,403.5
hydroxy,NC(S)C(=O)OCO,NC(S)[C]=O + [O]CO,416.8
ethynyl,C#CCOC(=O)C(N)S,C#CC[O] + NC(S)[C]=O,421.6
phenyl,NC(S)C(=O)OCc1ccccc1,NC(S)[C]=O + [O]Cc1ccccc1,424.5
vinyl,C=CCOC(=O)C(N)S,C=CC[O] + NC(S)[C]=O,424.7